Enthalpies of homolysis (calculated, isolated molecules, 298.15 K, from a machine-learned potential, ±0.6 kcal/mol)

**O=P(O)(O)OP(=O)(O)OCC(F)F**

| bond | radicals formed | enthalpy of homolysis (kcal/mol) |
| --- | --- | --- |
| O-P | O=[P](OCC(F)F)OP(=O)(O)O + hydroxyl radical ([OH]) | 128.4 |
| O-P | O=[P](O)OP(=O)(O)OCC(F)F + hydroxyl radical ([OH]) | 127.3 |
| O-H | [O]P(=O)(OCC(F)F)OP(=O)(O)O + hydrogen atom ([H]) | 123.8 |
| O-P | O=[P](O)O + [O]P(=O)(O)OCC(F)F | 123.8 |
| O-P | [O]P(=O)(O)O + O=[P](O)OCC(F)F | 123.6 |
| C-F | O=P(O)(O)OP(=O)(O)OC[CH]F + fluorine atom ([F]) | 119.2 |
| O-H | [O]P(=O)(O)OP(=O)(O)OCC(F)F + hydrogen atom ([H]) | 119.1 |
| O-P | O=[P](O)OP(=O)(O)O + [O]CC(F)F | 116.5 |
| C-H | O=P(O)(O)OP(=O)(O)OC[C](F)F + hydrogen atom ([H]) | 102.9 |
| C-H | O=P(O)(O)OP(=O)(O)O[CH]C(F)F + hydrogen atom ([H]) | 101.2 |
| C-O | [O]P(=O)(O)OP(=O)(O)O + [CH2]C(F)F | 96.4 |
| C-C | [CH2]OP(=O)(O)OP(=O)(O)O + F[CH]F | 96.3 |

**Cc1nccn1C(F)C(N)=O**

| bond | radicals formed | enthalpy of homolysis (kcal/mol) |
| --- | --- | --- |
| C-H | Cc1nc[c]n1C(F)C(N)=O + hydrogen atom ([H]) | 120.4 |
| C-H | Cc1n[c]cn1C(F)C(N)=O + hydrogen atom ([H]) | 117.8 |
| N-H | Cc1nccn1C(F)C([NH])=O + hydrogen atom ([H]) | 116.1 |
| C-C | methyl radical ([CH3]) + NC(=O)C(F)n1[c]ncc1 | 110.9 |
| C-F | Cc1nccn1[CH]C(N)=O + fluorine atom ([F]) | 104.4 |
| C-N | Cc1nccn1C(F)[C]=O + amino radical ([NH2]) | 103.0 |
| C-H | Cc1nccn1[C](F)C(N)=O + hydrogen atom ([H]) | 93.4 |
| C-H | [CH2]c1nccn1C(F)C(N)=O + hydrogen atom ([H]) | 90.2 |
| C-C | Cc1nccn1[CH]F + N[C]=O | 84.9 |
| C-N | CC1=NC=C[N]1 + NC(=O)[CH]F | 74.1 |

**O=[N+]([O-])c1ccc(C=CC(O)[N+](=O)[O-])cc1**

| bond | radicals formed | enthalpy of homolysis (kcal/mol) |
| --- | --- | --- |
| C-C | O=[N+]([O-])c1cc[c]cc1 + [CH]=CC(O)[N+](=O)[O-] | 118.1 |
| C-H | O=[N+]([O-])c1[c]cc(C=CC(O)[N+](=O)[O-])cc1 + hydrogen atom ([H]) | 115.7 |
| C-H | O=[N+]([O-])c1c[c]c(C=CC(O)[N+](=O)[O-])cc1 + hydrogen atom ([H]) | 112.9 |
| C-H | O=[N+]([O-])c1ccc(C=[C]C(O)[N+](=O)[O-])cc1 + hydrogen atom ([H]) | 112.0 |
| O-H | [O]C(C=Cc1ccc([N+](=O)[O-])cc1)[N+](=O)[O-] + hydrogen atom ([H]) | 110.6 |
| C-H | O=[N+]([O-])c1ccc([C]=CC(O)[N+](=O)[O-])cc1 + hydrogen atom ([H]) | 104.1 |
| C-C | [CH]=Cc1ccc([N+](=O)[O-])cc1 + O=[N+]([O-])[CH]O | 89.2 |
| C-O | O=[N+]([O-])[CH]C=Cc1ccc([N+](=O)[O-])cc1 + hydroxyl radical ([OH]) | 78.1 |
| C-N | O=[N+][O-] + O=[N+]([O-])C(O)C=Cc1cc[c]cc1 | 73.2 |
| C-H | O=[N+]([O-])[C](O)C=Cc1ccc([N+](=O)[O-])cc1 + hydrogen atom ([H]) | 72.9 |
| C-N | O=[N+]([O-])c1ccc(C=C[CH]O)cc1 + O=[N+][O-] | 39.6 |